Electron affinities of radicals, calculated (gas phase, 298.15 K, ±0.5 kcal/mol):

radical,anion,electron affinity (kcal/mol)
[C]#CN1CCC(F)CC1,[C-]#CN1CCC(F)CC1,48.9
[O]CC1CCCCCS1,[O-]CC1CCCCCS1,49.6